## Isomers (calculated, isolated molecules, 298.15 K)

### C5H8O4 (±1.7 kJ/mol)

| isomer | ΔH relative to the lowest isomer listed (kJ/mol) |
| --- | --- |
| CC(=O)CCOC(=O)O | 0.0 |
| COC(=O)OC[C@@H]1CO1 | 172.9 |

### C7H11N3 (±1.9 kJ/mol)

| isomer | ΔH relative to the lowest isomer listed (kJ/mol) |
| --- | --- |
| CC(C)c1nccc(N)n1 | 0.0 |
| CC(C)c1cncc(N)n1 | 33.3 |
| CN(C)c1ccnc(N)c1 | 63.8 |
| NCc1cccnc1CN | 78.0 |
| N#CCC[C@@H](CN)CC#N | 94.9 |
| Cc1ncc(N(C)C)cn1 | 104.4 |
| N#C[C@@H]1CC[C@H]2NCN[C@@H]12 | 105.9 |
| c1n[nH]c2c1CCCCN2 | 114.6 |
| CCc1ccc(CN)nn1 | 152.2 |
| Cc1cc(N(C)C)cnn1 | 182.4 |
| NCc1cc(C2CC2)[nH]n1 | 190.7 |
| CC#CC[C@@](N)(C#N)CN | 229.1 |

### C10H10O2 (±2 kJ/mol)

| isomer | ΔH relative to the lowest isomer listed (kJ/mol) |
| --- | --- |
| C=C(C(=O)OC)c1ccccc1 | 0.0 |
| COC(=C=O)Cc1ccccc1 | 144.5 |
| CC#C/C=C/[C@@H](O)c1ccco1 | 247.3 |

### C8H11F3O2S (±1 kJ/mol)

| isomer | ΔH relative to the lowest isomer listed (kJ/mol) |
| --- | --- |
| FC(F)(F)O[C@@H]1CC[C@H]2OCSC[C@H]21 | 0.0 |
| FC(F)(F)O[C@@H]1CC[C@H]2OCSC[C@@H]21 | 9.2 |
| FC(F)(F)O[C@@H]1CC[C@@H]2OCSC[C@H]21 | 9.5 |
| FC(F)(F)O[C@@H]1CC[C@@H]2OCSC[C@@H]21 | 18.8 |

### C3H5N5O2 (±0.8 kJ/mol)

| isomer | ΔH relative to the lowest isomer listed (kJ/mol) |
| --- | --- |
| O/N=C/COc1nnn[nH]1 | 0.0 |
| O/N=C\COc1nnn[nH]1 | 1.7 |

### C13H25NO3S (±1.2 kJ/mol)

| isomer | ΔH relative to the lowest isomer listed (kJ/mol) |
| --- | --- |
| C[C@@]1(OCC2CCCC2)CNCC[C@H]1S(C)(=O)=O | 0.0 |
| C[C@@]1(OCC2CCCC2)CNCC[C@@H]1S(C)(=O)=O | 4.7 |